Computed bonds broken and formed (isolated molecules, 298.15 K, bond dissociation enthalpies in kJ/mol, from a machine-learned potential, ±2 kJ/mol)

OC(CS)c1cnsn1 + methane (C) → methanethiol (CS) + CC(O)c1cnsn1; broken S-C in OC(CS)c1cnsn1 327.7, C-H in methane (C) 438.0; formed S-C in methanethiol (CS) 311.1, C-H in CC(O)c1cnsn1 432.2; ΔH 765.7 - 743.3 = 22.4 kJ/mol

OC(S)Cc1cnoc1 + hydrogen ([H][H]) → c1cnoc1 + CC(O)S; broken C-C in OC(S)Cc1cnoc1 468.5, H-H in hydrogen ([H][H]) 435.4; formed C-H in c1cnoc1 508.8, C-H in CC(O)S 425.0; ΔH 903.9 - 933.8 = -29.9 kJ/mol